Relaxed molecules, calculated positions (Å). Atoms in no particular order

atom x y z
F1 -1.799 -3.015 -1.350
H2 0.848 3.312 0.150
O3 -0.504 -1.990 0.037
H4 -0.524 2.094 0.026
F5 -2.665 -1.489 -0.101
H6 2.530 1.455 0.043
C7 1.064 -0.149 -0.202
C8 -1.564 -1.857 -0.773
C9 1.494 1.213 0.236
H10 -0.867 -0.082 0.784
O11 0.962 1.664 1.483
H12 0.355 -1.035 1.600
F13 -1.378 -0.930 -1.718
C14 0.505 2.297 0.294
O15 1.592 -0.705 -1.130
C16 -0.048 -0.781 0.621

Bonds of each atom but hydrogen, with their lengths:
F1: C8 1.315
O3: C8 1.341, C16 1.418
F5: C8 1.341
C7: C9 1.494, O15 1.204, C16 1.521
C8: F1 1.315, O3 1.341, F5 1.341, F13 1.337
C9: H6 1.081, C7 1.494, O11 1.429, C14 1.469
O11: C9 1.429, C14 1.422
F13: C8 1.337
C14: H2 1.081, H4 1.083, C9 1.469, O11 1.422
O15: C7 1.204
C16: O3 1.418, C7 1.521, H10 1.089, H12 1.089

Double bond: C7=O15

SMILES: O=C(COC(F)(F)F)[C@H]1CO1

Atoms in the order of the SMILES: O15, C7, C16, O3, C8, F13, F5, F1, C9, C14, O11


atom x y z
C1 1.726 1.807 3.501
C2 -0.179 1.059 2.393
H3 2.230 2.066 2.573
H4 1.969 -4.104 -1.683
C5 -1.677 1.170 2.270
H6 2.011 0.801 3.796
C7 1.643 -0.894 -2.171
C8 -1.640 0.950 -1.652
H9 -1.982 2.197 2.466
N10 2.202 -3.254 -2.169
C11 -1.006 -1.503 -1.631
H12 -2.651 0.566 -1.774
C13 -0.069 -2.522 -1.736
H14 2.676 -0.651 -2.385
O15 -2.954 -0.095 0.682
C16 -0.637 -0.171 -1.801
O17 0.305 1.886 3.324
O18 0.492 0.295 1.749
C19 1.268 -2.229 -2.004
H20 -2.036 -1.746 -1.405
O21 -0.921 2.574 -0.024
H22 -0.376 -3.551 -1.610
H23 1.961 2.521 4.280
H24 3.151 -2.978 -1.981
C25 -1.495 1.538 -0.274
C26 0.701 0.117 -2.064
H27 -1.454 1.743 -2.373
H28 1.011 1.147 -2.183
H29 -2.148 0.511 2.996
C30 -2.117 0.750 0.889

Bonds of each atom but hydrogen, with their lengths:
C1: H3 1.087, H6 1.086, O17 1.434, H23 1.083
C2: C5 1.507, O17 1.336, O18 1.204
C5: C2 1.507, H9 1.089, H29 1.088, C30 1.509
C7: H14 1.083, C19 1.397, C26 1.386
C8: H12 1.088, C16 1.512, C25 1.505, H27 1.088
N10: H4 1.006, C19 1.396, H24 1.006
C11: C13 1.388, C16 1.393, H20 1.082
C13: C11 1.388, C19 1.395, H22 1.081
O15: C30 1.207
C16: C8 1.512, C11 1.393, C26 1.394
O17: C1 1.434, C2 1.336
O18: C2 1.204
C19: C7 1.397, N10 1.396, C13 1.395
O21: C25 1.210
C25: C8 1.505, O21 1.210, C30 1.536
C26: C7 1.386, C16 1.394, H28 1.082
C30: C5 1.509, O15 1.207, C25 1.536

Double bonds: C2=O18, O15=C30, O21=C25
Aromatic bonds: C7:C19, C7:C26, C11:C13, C11:C16, C13:C19, C16:C26

SMILES: COC(=O)CC(=O)C(=O)Cc1ccc(N)cc1

Atoms in the order of the SMILES: C1, O17, C2, O18, C5, C30, O15, C25, O21, C8, C16, C26, C7, C19, N10, C13, C11


atom x y z
H1 -0.842 -0.858 0.147
O2 1.351 -0.658 1.133
O3 0.849 0.260 0.261
C4 -0.310 0.027 -0.176
Br5 -1.047 1.228 -1.363

Bonds of each atom but hydrogen, with their lengths:
O2: O3 1.362
O3: O2 1.362, C4 1.260
C4: H1 1.082, O3 1.260, Br5 1.842
Br5: C4 1.842

Double bond: O3=C4

O3=C4 E: O2 and Br5 on opposite sides

SMILES: [O-]/[O+]=C/Br

Atoms in the order of the SMILES: O2, O3, C4, Br5


atom x y z
C1 0.971 -0.006 1.638
C2 -0.788 -1.343 -1.304
O3 -1.520 -0.426 0.794
C4 -2.629 0.708 -2.001
O5 0.683 -0.624 0.374
H6 -3.456 0.014 -2.141
C7 -0.621 -0.771 0.064
H8 0.242 0.793 1.797
H9 -0.246 -1.367 2.783
H10 3.084 -0.235 1.328
C11 0.116 1.244 -2.104
H12 -2.830 1.596 -2.599
H13 0.095 -1.912 -1.586
P14 -1.079 -0.053 -2.618
C15 0.769 -0.987 2.774
H16 -2.570 0.983 -0.948
Br17 1.929 -2.541 2.646
H18 2.642 1.041 2.472
H19 0.997 -0.514 3.724
H20 2.413 1.292 0.735
H21 1.133 0.860 -2.173
H22 -1.659 -1.996 -1.312
C23 2.368 0.556 1.535
H24 -0.061 1.602 -1.089
H25 0.020 2.083 -2.792

Bonds of each atom but hydrogen, with their lengths:
C1: O5 1.436, H8 1.093, C15 1.514, C23 1.509
C2: C7 1.492, H13 1.088, P14 1.864, H22 1.089
O3: C7 1.208
C4: H6 1.089, H12 1.089, P14 1.834, H16 1.090
O5: C1 1.436, C7 1.348
C7: C2 1.492, O3 1.208, O5 1.348
C11: P14 1.837, H21 1.089, H24 1.091, H25 1.089
P14: C2 1.864, C4 1.834, C11 1.837
C15: C1 1.514, H9 1.084, Br17 1.943, H19 1.085
Br17: C15 1.943
C23: C1 1.509, H10 1.087, H18 1.090, H20 1.088

Double bond: O3=C7

C1 [C@H]: H8, C15, O5 anticlockwise seen from C23

SMILES: C[C@H](CBr)OC(=O)CP(C)C

Atoms in the order of the SMILES: C23, C1, C15, Br17, O5, C7, O3, C2, P14, C11, C4


atom x y z
C1 -2.695 0.164 -0.955
C2 1.008 1.032 -0.098
C3 3.497 -1.568 -1.325
N4 -1.912 0.005 1.928
H5 2.912 1.080 -1.076
C6 -2.217 1.316 -0.088
H7 -3.172 -0.605 -0.351
H8 -0.185 1.976 2.265
H9 -1.716 2.071 -0.695
H10 -2.683 0.493 2.366
C11 -0.002 0.244 0.453
H12 4.364 -0.912 -1.269
O13 -0.894 2.153 1.640
C14 2.292 -0.936 -0.687
C15 0.144 -1.142 0.420
H16 -3.414 0.519 -1.693
H17 0.906 2.108 -0.081
C18 -1.245 0.908 1.020
C19 1.280 -1.719 -0.138
H20 1.377 -2.797 -0.150
C21 2.138 0.449 -0.658
H22 -1.864 -0.294 -1.490
H23 -0.638 -1.768 0.825
H24 -1.282 -0.297 2.661
H25 -3.064 1.809 0.395
H26 3.311 -1.780 -2.379
H27 3.750 -2.510 -0.839

Bonds of each atom but hydrogen, with their lengths:
C1: C6 1.519, H7 1.088, H16 1.090, H22 1.089
C2: C11 1.395, H17 1.081, C21 1.389
C3: H12 1.089, C14 1.503, H26 1.091, H27 1.090
N4: H10 1.012, C18 1.444, H24 1.013
C6: C1 1.519, H9 1.091, C18 1.529, H25 1.093
C11: C2 1.395, C15 1.394, C18 1.519
O13: H8 0.962, C18 1.434
C14: C3 1.503, C19 1.392, C21 1.394
C15: C11 1.394, C19 1.391, H23 1.080
C18: N4 1.444, C6 1.529, C11 1.519, O13 1.434
C19: C14 1.392, C15 1.391, H20 1.082
C21: C2 1.389, H5 1.083, C14 1.394

Aromatic bonds: C2:C11, C2:C21, C11:C15, C14:C19, C14:C21, C15:C19

SMILES: CC[C@](N)(O)c1ccc(C)cc1

Atoms in the order of the SMILES: C1, C6, C18, N4, O13, C11, C15, C19, C14, C3, C21, C2


atom x y z
H1 -0.032 -2.234 -2.015
H2 2.646 1.108 3.070
F3 -4.156 -1.700 -0.333
H4 -2.355 -3.067 -1.561
C5 -2.033 -2.087 -1.244
C6 2.106 0.264 2.651
H7 2.608 -0.668 2.882
C8 -2.916 -1.257 -0.572
C9 -0.752 -1.623 -1.491
H10 0.899 2.245 -1.133
C11 -1.277 0.461 -0.394
C12 1.026 0.098 -1.372
H13 -1.000 1.451 -0.057
C14 -2.567 0.010 -0.141
H15 1.090 0.262 3.032
H16 -3.292 0.620 0.376
H17 2.534 1.551 -1.119
C18 1.484 1.428 0.727
C19 -0.362 -0.349 -1.069
O20 2.095 0.344 1.220
O21 1.758 -0.559 -2.081
C22 1.508 1.414 -0.782
O23 0.988 2.289 1.407

Bonds of each atom but hydrogen, with their lengths:
F3: C8 1.338
C5: H4 1.079, C8 1.386, C9 1.385
C6: H2 1.086, H7 1.084, H15 1.085, O20 1.433
C8: F3 1.338, C5 1.386, C14 1.383
C9: H1 1.080, C5 1.385, C19 1.398
C11: H13 1.082, C14 1.390, C19 1.396
C12: C19 1.489, O21 1.212, C22 1.521
C14: C8 1.383, C11 1.390, H16 1.079
C18: O20 1.338, C22 1.509, O23 1.204
C19: C9 1.398, C11 1.396, C12 1.489
O20: C6 1.433, C18 1.338
O21: C12 1.212
C22: H10 1.088, C12 1.521, H17 1.089, C18 1.509
O23: C18 1.204

Double bonds: C12=O21, C18=O23
Aromatic bonds: C5:C8, C5:C9, C8:C14, C9:C19, C11:C14, C11:C19

SMILES: COC(=O)CC(=O)c1ccc(F)cc1

Atoms in the order of the SMILES: C6, O20, C18, O23, C22, C12, O21, C19, C9, C5, C8, F3, C14, C11